# Electron affinities of radicals, calculated (isolated molecules, 298.15 K, ±0.6 kcal/mol)

| radical | anion | electron affinity (kcal/mol) |
| --- | --- | --- |
| FC1=C(F)N=C(N=Cc2ccccc2)[N]1 | Fc1nc(N=Cc2ccccc2)[n-]c1F | 64.9 |